Calculated vibrations (gas phase, harmonic)

COc1noc2c([Si](C)(C)[C@@H](N)F)cc(C(C)C)cc12, C14H21FN2O2Si:

Vibrational wavenumbers, cm⁻¹: 9, 35, 50, 72, 79, 89, 96, 113, 126, 135, 151, 158, 165, 183, 193, 198, 218, 230, 252, 264, 291, 307, 315, 330, 338, 362, 384, 434, 438, 444, 496, 516, 538, 585, 621, 637, 660, 691, 694, 706, 717, 757, 762, 787, 806, 808, 832, 856, 879, 895, 904, 917, 932, 947, 956, 977, 982, 1045, 1096, 1107, 1128, 1149, 1186, 1187, 1216, 1226, 1250, 1260, 1280, 1290, 1296, 1327, 1339, 1341, 1364, 1398, 1410, 1417, 1423, 1434, 1458, 1458, 1465, 1467, 1471, 1494, 1496, 1500, 1510, 1512, 1518, 1541, 1591, 1644, 1657, 1676, 3021, 3030, 3031, 3034, 3035, 3055, 3060, 3104, 3109, 3114, 3116, 3118, 3118, 3126, 3134, 3134, 3158, 3177, 3210, 3527, 3621
Zero-point energy: 879.1 kJ/mol
Entropy at 298.15 K (vibrations below 60 cm^-1 counted as 60): 653.6 J/(mol K)
Rotational constants (GHz): 0.359, 0.239, 0.161

COc1nocc1CC(=O)[C@@H]1Cc2cnc(C(C)(C)C)cc2CN1, C18H23N3O3:

Vibrational wavenumbers, cm⁻¹: 7, 18, 23, 38, 42, 66, 98, 115, 118, 151, 155, 181, 186, 203, 230, 235, 250, 264, 278, 282, 295, 323, 327, 346, 352, 359, 367, 398, 446, 463, 484, 487, 538, 550, 559, 590, 604, 641, 654, 696, 722, 752, 777, 781, 805, 829, 850, 871, 877, 892, 921, 923, 934, 950, 952, 957, 960, 965, 972, 987, 1048, 1053, 1053, 1058, 1103, 1118, 1130, 1153, 1156, 1188, 1190, 1204, 1211, 1212, 1228, 1236, 1247, 1252, 1270, 1285, 1289, 1293, 1330, 1336, 1357, 1360, 1379, 1392, 1398, 1411, 1424, 1433, 1446, 1467, 1481, 1483, 1483, 1483, 1495, 1496, 1497, 1498, 1505, 1512, 1512, 1515, 1533, 1570, 1612, 1647, 1679, 1777, 3016, 3024, 3026, 3027, 3028, 3032, 3041, 3055, 3072, 3083, 3090, 3099, 3101, 3104, 3108, 3130, 3133, 3134, 3143, 3176, 3193, 3304, 3490
Zero-point energy: 1029.9 kJ/mol
Entropy at 298.15 K (vibrations below 60 cm^-1 counted as 60): 661.6 J/(mol K)
Rotational constants (GHz): 0.799, 0.073, 0.069

COc1nonc1C, C4H6N2O2:

Vibrational wavenumbers, cm⁻¹: 105, 121, 184, 187, 254, 301, 380, 526, 604, 631, 725, 766, 897, 931, 1012, 1048, 1067, 1071, 1188, 1225, 1288, 1423, 1456, 1472, 1490, 1498, 1505, 1512, 1585, 1649, 3056, 3058, 3128, 3135, 3161, 3182
Zero-point energy: 280.0 kJ/mol
Entropy at 298.15 K (vibrations below 60 cm^-1 counted as 60): 360.0 J/(mol K)
Rotational constants (GHz): 3.435, 1.961, 1.268

COc1nonc1C(=O)c1cocn1, C7H5N3O4:

Vibrational wavenumbers, cm⁻¹: 14, 53, 108, 114, 152, 180, 189, 230, 264, 307, 371, 399, 507, 610, 617, 623, 647, 720, 726, 800, 841, 875, 880, 914, 925, 965, 998, 1039, 1061, 1090, 1144, 1186, 1221, 1240, 1269, 1345, 1376, 1458, 1464, 1499, 1508, 1551, 1570, 1590, 1624, 1740, 3058, 3138, 3189, 3288, 3321
Zero-point energy: 334.9 kJ/mol
Entropy at 298.15 K (vibrations below 60 cm^-1 counted as 60): 449.4 J/(mol K)
Rotational constants (GHz): 1.766, 0.406, 0.331